Distorted molecules, calculated positions (Å), relaxed positions (Å), forces (eV/Å, ±0.009) and work on the way back, half of force times distance (eV). Atoms in the order of the SMILES, hydrogens last

# NC(=O)C(=O)C(=O)CF

atom x y z x0 y0 z0 Fx Fy Fz work
N1 -2.269 0.739 -0.580 -2.269 0.739 -0.580 0.036 -0.044 0.001 0.000
C2 -1.214 -0.061 -0.366 -1.214 -0.061 -0.366 -0.071 0.367 0.250 0.000
O3 -0.970 -1.117 -0.918 -0.970 -1.117 -0.918 0.064 0.027 0.061 0.000
C4 -0.257 0.454 0.705 -0.257 0.454 0.705 -0.924 4.682 3.034 0.000
O5 -0.483 1.550 1.415 -0.462 1.449 1.350 1.063 -5.358 -3.491 0.395
C6 0.969 -0.440 0.936 0.969 -0.440 0.936 -0.111 0.307 0.255 0.000
O7 1.117 -1.008 1.987 1.117 -1.008 1.987 -0.035 0.000 -0.078 0.000
C8 1.949 -0.554 -0.205 1.949 -0.554 -0.205 -0.072 0.072 -0.088 0.000
F9 1.729 0.486 -1.090 1.729 0.486 -1.090 0.020 -0.048 0.025 0.000
H10 -2.971 0.472 -1.244 -2.971 0.472 -1.244 0.009 -0.009 -0.009 0.000
H11 -2.370 1.574 -0.030 -2.370 1.574 -0.030 0.029 0.007 0.021 0.000
H12 1.783 -1.498 -0.721 1.783 -1.498 -0.721 0.001 -0.009 -0.002 0.000
H13 2.966 -0.495 0.175 2.966 -0.495 0.175 -0.010 0.004 0.020 0.000

Sum of the work: 0.395 eV. Energy above the relaxed shape: 0.450 eV

# C[Si](C)(C)CC(=N)OCc1ccc(Cl)cc1

atom x y z x0 y0 z0 Fx Fy Fz work
C1 3.430 -0.513 2.052 3.430 -0.513 2.052 0.000 -0.009 -0.035 0.000
Si2 1.988 0.125 1.052 1.988 0.125 1.052 -0.015 0.066 0.021 0.000
C3 0.406 -0.711 1.566 0.406 -0.711 1.566 -0.110 3.431 0.668 0.000
C4 1.823 1.974 1.252 1.823 1.974 1.252 0.037 0.004 -0.006 0.000
C5 2.345 -0.243 -0.773 2.345 -0.243 -0.773 0.019 -0.005 -0.007 0.000
C6 1.154 0.038 -1.627 1.154 0.038 -1.627 0.010 0.002 0.007 0.000
N7 0.792 1.149 -2.130 0.792 1.149 -2.130 -0.015 -0.024 -0.014 0.000
O8 0.405 -1.076 -1.777 0.405 -1.076 -1.777 -0.019 -0.002 -0.004 0.000
C9 -0.869 -0.916 -2.428 -0.869 -0.916 -2.428 0.013 0.011 -0.017 0.000
C10 -1.925 -0.529 -1.435 -1.925 -0.529 -1.435 -0.008 0.026 0.003 0.000
C11 -2.536 -1.508 -0.653 -2.536 -1.508 -0.653 0.005 -0.045 -0.013 0.000
C12 -3.474 -1.171 0.314 -3.474 -1.171 0.314 -0.005 -0.028 0.014 0.000
C13 -3.799 0.166 0.494 -3.799 0.166 0.494 0.005 0.031 -0.001 0.000
Cl14 -4.962 0.604 1.701 -4.962 0.604 1.701 -0.002 -0.008 0.001 0.000
C15 -3.212 1.160 -0.276 -3.212 1.160 -0.276 -0.019 0.008 0.013 0.000
C16 -2.275 0.807 -1.240 -2.275 0.807 -1.240 0.030 -0.005 -0.020 0.000
H17 3.537 -1.593 1.939 3.537 -1.593 1.939 0.004 0.003 0.004 0.000
H18 4.367 -0.049 1.741 4.367 -0.049 1.741 -0.003 -0.001 -0.003 0.000
H19 3.290 -0.301 3.112 3.290 -0.301 3.112 -0.003 0.006 0.023 0.000
H20 0.236 -0.583 2.635 0.236 -0.583 2.635 -0.001 0.080 0.029 0.000
H21 -0.451 -0.290 1.037 -0.451 -0.290 1.037 0.012 0.071 0.023 0.000
H22 0.430 -1.694 1.369 0.432 -1.780 1.352 0.098 -3.645 -0.729 0.163
H23 1.026 2.361 0.616 1.026 2.361 0.616 -0.019 0.005 -0.010 0.000
H24 2.748 2.490 0.990 2.748 2.490 0.990 -0.009 0.000 0.000 0.000
H25 1.579 2.233 2.283 1.579 2.233 2.283 0.003 -0.003 0.012 0.000
H26 2.634 -1.289 -0.880 2.634 -1.289 -0.880 -0.006 0.011 0.001 0.000
H27 3.182 0.380 -1.093 3.182 0.380 -1.093 -0.006 -0.008 0.009 0.000
H28 1.486 1.858 -1.924 1.486 1.858 -1.924 0.015 0.016 0.008 0.000
H29 -0.778 -0.180 -3.222 -0.778 -0.180 -3.222 -0.003 -0.008 0.016 0.000
H30 -1.080 -1.896 -2.849 -1.080 -1.896 -2.849 0.001 -0.005 0.001 0.000
H31 -2.272 -2.548 -0.798 -2.272 -2.548 -0.798 -0.008 0.026 0.008 0.000
H32 -3.948 -1.928 0.922 -3.948 -1.928 0.922 0.007 0.009 -0.010 0.000
H33 -3.485 2.193 -0.119 -3.485 2.193 -0.119 -0.003 0.002 0.001 0.000
H34 -1.792 1.569 -1.834 -1.792 1.569 -1.834 -0.004 -0.008 0.006 0.000

Sum of the work: 0.163 eV. Energy above the relaxed shape: 0.149 eV